Bond dissociation enthalpy by substituent, calculated (isolated molecules, 298.15 K, from a machine-learned potential, ±2 kJ/mol)

substituent: molecule, product, bond dissociation enthalpy (kJ/mol)
chloro: NC(=O)c1cccc(Cl)n1, NC(=O)c1cc[c]c(Cl)n1 + [H], 482
hydroxymethyl: NC(=O)c1cccc(CO)n1, NC(=O)c1cc[c]c(CO)n1 + [H], 476
tert-butyl: CC(C)(C)c1cccc(C(N)=O)n1, CC(C)(C)c1[c]ccc(C(N)=O)n1 + [H], 470
cyclopropyl: NC(=O)c1cccc(C2CC2)n1, NC(=O)c1cc[c]c(C2CC2)n1 + [H], 475
fluoro: NC(=O)c1cccc(F)n1, NC(=O)c1cc[c]c(F)n1 + [H], 484
aminomethyl: NCc1cccc(C(N)=O)n1, NCc1[c]ccc(C(N)=O)n1 + [H], 475
carboxy: NC(=O)c1cccc(C(=O)O)n1, NC(=O)c1cc[c]c(C(=O)O)n1 + [H], 486
bromo: NC(=O)c1cccc(Br)n1, NC(=O)c1cc[c]c(Br)n1 + [H], 481
methylsulfonyl: CS(=O)(=O)c1cccc(C(N)=O)n1, CS(=O)(=O)c1[c]ccc(C(N)=O)n1 + [H], 487
ethynyl: C#Cc1cccc(C(N)=O)n1, C#Cc1[c]ccc(C(N)=O)n1 + [H], 479
carbamoyl: NC(=O)c1cccc(C(N)=O)n1, NC(=O)c1[c]ccc(C(N)=O)n1 + [H], 486
amino: NC(=O)c1cccc(N)n1, NC(=O)c1cc[c]c(N)n1 + [H], 475
benzyl: NC(=O)c1cccc(Cc2ccccc2)n1, NC(=O)c1cc[c]c(Cc2ccccc2)n1 + [H], 476
methylthio: CSc1cccc(C(N)=O)n1, CSc1[c]ccc(C(N)=O)n1 + [H], 477
vinyl: C=Cc1cccc(C(N)=O)n1, C=Cc1[c]ccc(C(N)=O)n1 + [H], 473
mercapto: NC(=O)c1cccc(S)n1, NC(=O)c1cc[c]c(S)n1 + [H], 477
methoxy: COc1cccc(C(N)=O)n1, COc1[c]ccc(C(N)=O)n1 + [H], 482
H: NC(=O)c1ccccn1, NC(=O)c1cc[c]cn1 + [H], 476
trifluoromethyl: NC(=O)c1cccc(C(F)(F)F)n1, NC(=O)c1cc[c]c(C(F)(F)F)n1 + [H], 481
nitro: NC(=O)c1cccc([N+](=O)[O-])n1, NC(=O)c1cc[c]c([N+](=O)[O-])n1 + [H], 485
acetamido: CC(=O)Nc1cccc(C(N)=O)n1, CC(=O)Nc1[c]ccc(C(N)=O)n1 + [H], 479
formyl: NC(=O)c1cccc(C=O)n1, NC(=O)c1cc[c]c(C=O)n1 + [H], 484
dimethylamino: CN(C)c1cccc(C(N)=O)n1, CN(C)c1[c]ccc(C(N)=O)n1 + [H], 467
phenyl: NC(=O)c1cccc(-c2ccccc2)n1, NC(=O)c1cc[c]c(-c2ccccc2)n1 + [H], 471
hydroxy: NC(=O)c1cccc(O)n1, NC(=O)c1cc[c]c(O)n1 + [H], 483
acetyl: CC(=O)c1cccc(C(N)=O)n1, CC(=O)c1[c]ccc(C(N)=O)n1 + [H], 484
isopropyl: CC(C)c1cccc(C(N)=O)n1, CC(C)c1[c]ccc(C(N)=O)n1 + [H], 474
methoxycarbonyl: COC(=O)c1cccc(C(N)=O)n1, COC(=O)c1[c]ccc(C(N)=O)n1 + [H], 481
acetoxy: CC(=O)Oc1cccc(C(N)=O)n1, CC(=O)Oc1[c]ccc(C(N)=O)n1 + [H], 478
ethyl: CCc1cccc(C(N)=O)n1, CCc1[c]ccc(C(N)=O)n1 + [H], 474
cyano: N#Cc1cccc(C(N)=O)n1, N#Cc1[c]ccc(C(N)=O)n1 + [H], 482

methylthio: CSc1cc(OC(C)=O)no1, CSc1[c]c(OC(C)=O)no1 + [H], 508
isopropyl: CC(=O)Oc1cc(C(C)C)on1, CC(=O)Oc1[c]c(C(C)C)on1 + [H], 508
chloro: CC(=O)Oc1cc(Cl)on1, CC(=O)Oc1[c]c(Cl)on1 + [H], 513
methylsulfonyl: CC(=O)Oc1cc(S(C)(=O)=O)on1, CC(=O)Oc1[c]c(S(C)(=O)=O)on1 + [H], 516
methoxycarbonyl: COC(=O)c1cc(OC(C)=O)no1, COC(=O)c1[c]c(OC(C)=O)no1 + [H], 513
tert-butyl: CC(=O)Oc1cc(C(C)(C)C)on1, CC(=O)Oc1[c]c(C(C)(C)C)on1 + [H], 508
aminomethyl: CC(=O)Oc1cc(CN)on1, CC(=O)Oc1[c]c(CN)on1 + [H], 509
amino: CC(=O)Oc1cc(N)on1, CC(=O)Oc1[c]c(N)on1 + [H], 510
hydroxy: CC(=O)Oc1cc(O)on1, CC(=O)Oc1[c]c(O)on1 + [H], 514
benzyl: CC(=O)Oc1cc(Cc2ccccc2)on1, CC(=O)Oc1[c]c(Cc2ccccc2)on1 + [H], 511
cyano: CC(=O)Oc1cc(C#N)on1, CC(=O)Oc1[c]c(C#N)on1 + [H], 512
cyclopropyl: CC(=O)Oc1cc(C2CC2)on1, CC(=O)Oc1[c]c(C2CC2)on1 + [H], 509
methyl: CC(=O)Oc1cc(C)on1, CC(=O)Oc1[c]c(C)on1 + [H], 508
nitro: CC(=O)Oc1cc([N+](=O)[O-])on1, CC(=O)Oc1[c]c([N+](=O)[O-])on1 + [H], 516
ethyl: CCc1cc(OC(C)=O)no1, CCc1[c]c(OC(C)=O)no1 + [H], 508
acetoxy: CC(=O)Oc1cc(OC(C)=O)on1, CC(=O)Oc1[c]c(OC(C)=O)on1 + [H], 513
formyl: CC(=O)Oc1cc(C=O)on1, CC(=O)Oc1[c]c(C=O)on1 + [H], 513
carbamoyl: CC(=O)Oc1cc(C(N)=O)on1, CC(=O)Oc1[c]c(C(N)=O)on1 + [H], 514
dimethylamino: CC(=O)Oc1cc(N(C)C)on1, CC(=O)Oc1[c]c(N(C)C)on1 + [H], 508
fluoro: CC(=O)Oc1cc(F)on1, CC(=O)Oc1[c]c(F)on1 + [H], 515
acetamido: CC(=O)Nc1cc(OC(C)=O)no1, CC(=O)Nc1[c]c(OC(C)=O)no1 + [H], 511
methoxy: COc1cc(OC(C)=O)no1, COc1[c]c(OC(C)=O)no1 + [H], 510
acetyl: CC(=O)Oc1cc(C(C)=O)on1, CC(=O)Oc1[c]c(C(C)=O)on1 + [H], 513
bromo: CC(=O)Oc1cc(Br)on1, CC(=O)Oc1[c]c(Br)on1 + [H], 512
vinyl: C=Cc1cc(OC(C)=O)no1, C=Cc1[c]c(OC(C)=O)no1 + [H], 509
trifluoromethyl: CC(=O)Oc1cc(C(F)(F)F)on1, CC(=O)Oc1[c]c(C(F)(F)F)on1 + [H], 513
hydroxymethyl: CC(=O)Oc1cc(CO)on1, CC(=O)Oc1[c]c(CO)on1 + [H], 510
phenyl: CC(=O)Oc1cc(-c2ccccc2)on1, CC(=O)Oc1[c]c(-c2ccccc2)on1 + [H], 507
ethynyl: C#Cc1cc(OC(C)=O)no1, C#Cc1[c]c(OC(C)=O)no1 + [H], 511
H: CC(=O)Oc1ccon1, CC(=O)Oc1[c]con1 + [H], 509
mercapto: CC(=O)Oc1cc(S)on1, CC(=O)Oc1[c]c(S)on1 + [H], 511
carboxy: CC(=O)Oc1cc(C(=O)O)on1, CC(=O)Oc1[c]c(C(=O)O)on1 + [H], 513

vinyl: C=CCSSCOC(F)(F)F, C=CCSS[CH]OC(F)(F)F + [H], 400
H: CSSCOC(F)(F)F, CSS[CH]OC(F)(F)F + [H], 399
propargyl: C#CCCSSCOC(F)(F)F, C#CCCSS[CH]OC(F)(F)F + [H], 398
formyl: O=CCSSCOC(F)(F)F, O=CCSS[CH]OC(F)(F)F + [H], 397
4-pyridyl: FC(F)(F)OCSSCc1ccncc1, FC(F)(F)O[CH]SSCc1ccncc1 + [H], 398
2-oxopropyl: CC(=O)CCSSCOC(F)(F)F, CC(=O)CCSS[CH]OC(F)(F)F + [H], 399